Computed electron affinities of radicals (isolated molecules, 298.15 K, machine-learned potential, ±2 kJ/mol)

radical               anion                  electron affinity (kJ/mol)
COC(=O)[CH]NC(=O)CCN  COC(=O)[CH-]NC(=O)CCN  165
COC(=O)CNC(=O)[CH]CN  COC(=O)CNC(=O)[CH-]CN  168
COC(=O)C[N]C(=O)CCN   COC(=O)C[N-]C(=O)CCN   297